## Electron affinities of radicals (computed, gas phase, 298.15 K, ±2 kJ/mol)

{"radical": "CCCC(=O)OCC[NH]", "anion": "CCCC(=O)OCC[NH-]", "electron_affinity_kj_per_mol": 99}
{"radical": "CC[CH]C(=O)OCCN", "anion": "CC[CH-]C(=O)OCCN", "electron_affinity_kj_per_mol": 164}
{"radical": "[O]Oc1cccc(CC2CC2)c1", "anion": "[O-]Oc1cccc(CC2CC2)c1", "electron_affinity_kj_per_mol": 192}
{"radical": "[CH2]C(=O)NCNC(=O)c1cccc(C2CC2)c1", "anion": "[CH2-]C(=O)NCNC(=O)c1cccc(C2CC2)c1", "electron_affinity_kj_per_mol": 195}
{"radical": "C=COC(C=C[CH]C(C)=O)c1ccc(F)cc1", "anion": "C=COC(C=C[CH-]C(C)=O)c1ccc(F)cc1", "electron_affinity_kj_per_mol": 219}
{"radical": "[CH2]C(=O)CC=CC(OC=C)c1ccc(F)cc1", "anion": "C=COC(C=CCC([CH2-])=O)c1ccc(F)cc1", "electron_affinity_kj_per_mol": 234}
{"radical": "O=C[CH]NS(=O)(=O)c1cccc(S)c1", "anion": "O=C[CH-]NS(=O)(=O)c1cccc(S)c1", "electron_affinity_kj_per_mol": 251}
{"radical": "O=CCNS(=O)(=O)c1cccc([S])c1", "anion": "O=CCNS(=O)(=O)c1cccc([S-])c1", "electron_affinity_kj_per_mol": 286}
{"radical": "[C]#CCC=C=O", "anion": "[C-]#CCC=C=O", "electron_affinity_kj_per_mol": 299}
{"radical": "CC(=O)[N]CNC(=O)c1cccc(C2CC2)c1", "anion": "CC(=O)[N-]CNC(=O)c1cccc(C2CC2)c1", "electron_affinity_kj_per_mol": 318}
{"radical": "CC(=O)NC[N]C(=O)c1cccc(C2CC2)c1", "anion": "CC(=O)NC[N-]C(=O)c1cccc(C2CC2)c1", "electron_affinity_kj_per_mol": 327}
{"radical": "O=CC[N]S(=O)(=O)c1cccc(S)c1", "anion": "O=CC[N-]S(=O)(=O)c1cccc(S)c1", "electron_affinity_kj_per_mol": 356}